Computed electron affinities of radicals (gas phase, 298.15 K, machine-learned potential, ±0.5 kcal/mol)

radical	anion	electron affinity (kcal/mol)
[CH2]C(=O)SC[Si](C)(C)C	[CH2-]C(=O)SC[Si](C)(C)C	50.9
[CH2]C(=O)SC[SiH3]	[CH2-]C(=O)SC[SiH3]	52.6
[CH2]C(=O)SCc1ccc(Cl)cc1	[CH2-]C(=O)SCc1ccc(Cl)cc1	56.4
[CH2]C(=O)SCc1ccc(C#N)cc1	[CH2-]C(=O)SCc1ccc(C#N)cc1	60.6
[CH2]C(=O)SCc1ccc([N+](=O)[O-])cc1	[CH2-]C(=O)SCc1ccc([N+](=O)[O-])cc1	61.3
[CH2]C(=O)SC[N+](=O)[O-]	[CH2-]C(=O)SC[N+](=O)[O-]	63.9